Relaxed molecules, calculated positions (Å). Atoms in the order of the SMILES, hydrogens last

16
C4H9NO2
C -2.422 1.025 -0.304
O -1.306 0.175 -0.593
C -0.418 0.061 0.407
O -0.543 0.604 1.475
C 0.764 -0.806 0.002
C 1.680 0.009 -0.905
N 1.517 -1.308 1.134
H -2.082 2.033 -0.081
H -3.035 1.014 -1.197
H -2.977 0.641 0.548
H 0.371 -1.653 -0.560
H 2.509 -0.614 -1.230
H 2.083 0.861 -0.356
H 1.143 0.379 -1.775
H 1.790 -0.527 1.720
H 0.926 -1.889 1.714

Bonds of each atom but hydrogen, with their lengths:
C1: O2 1.432, H8 1.087, H9 1.083, H10 1.087
O2: C1 1.432, C3 1.342
C3: O2 1.342, O4 1.205, C5 1.521
O4: C3 1.205
C5: C3 1.521, C6 1.525, N7 1.449, H11 1.090
C6: C5 1.525, H12 1.087, H13 1.091, H14 1.087
N7: C5 1.449, H15 1.014, H16 1.012

Double bond: C3=O4

SMILES: COC(=O)[C@@H](C)N


22
C10H11F
F 2.257 -0.035 1.037
C 1.662 1.165 0.728
C 0.656 1.722 1.729
C -0.172 2.197 0.511
C 0.567 1.158 -0.370
C -0.103 -0.179 -0.540
C -1.204 -0.586 0.209
C -1.763 -1.848 0.030
C -1.226 -2.725 -0.904
C -0.126 -2.331 -1.658
C 0.426 -1.071 -1.476
H 2.455 1.875 0.491
H 1.005 2.459 2.448
H 0.162 0.903 2.247
H -1.254 2.115 0.573
H 0.087 3.212 0.218
H 0.906 1.513 -1.341
H -1.641 0.079 0.942
H -2.618 -2.142 0.621
H -1.660 -3.705 -1.042
H 0.300 -3.004 -2.389
H 1.283 -0.770 -2.066

Bonds of each atom but hydrogen, with their lengths:
F1: C2 1.375
C2: F1 1.375, C3 1.525, C5 1.551, H12 1.090
C3: C2 1.525, C4 1.547, H13 1.087, H14 1.088
C4: C3 1.547, C5 1.550, H15 1.087, H16 1.088
C5: C2 1.551, C4 1.550, C6 1.505, H17 1.088
C6: C5 1.505, C7 1.392, C11 1.397
C7: C6 1.392, C8 1.392, H18 1.082
C8: C7 1.392, C9 1.389, H19 1.080
C9: C8 1.389, C10 1.391, H20 1.081
C10: C9 1.391, C11 1.388, H21 1.081
C11: C6 1.397, C10 1.388, H22 1.083

Aromatic bonds: C6:C7, C6:C11, C7:C8, C8:C9, C9:C10, C10:C11

SMILES: F[C@@H]1CC[C@@H]1c1ccccc1


21
C10H7NO3
O 1.142 -5.117 1.488
C 1.100 -3.911 1.551
C 1.798 -3.029 0.591
C 1.712 -1.725 0.704
C 1.584 -0.429 0.853
C 0.536 0.387 0.223
C -0.445 -0.181 -0.598
C -1.417 0.609 -1.183
C -1.402 1.975 -0.937
N -2.429 2.819 -1.559
O -2.412 4.013 -1.302
O -3.238 2.274 -2.296
C -0.450 2.569 -0.127
C 0.522 1.764 0.450
H 0.532 -3.391 2.339
H 2.377 -3.503 -0.193
H 2.308 0.088 1.473
H -0.440 -1.248 -0.776
H -2.180 0.191 -1.821
H -0.476 3.635 0.036
H 1.276 2.209 1.085

Bonds of each atom but hydrogen, with their lengths:
O1: C2 1.208
C2: O1 1.208, C3 1.479, H15 1.102
C3: C2 1.479, C4 1.312, H16 1.084
C4: C3 1.312, C5 1.311
C5: C4 1.311, C6 1.470, H17 1.084
C6: C5 1.470, C7 1.400, C14 1.396
C7: C6 1.400, C8 1.382, H18 1.082
C8: C7 1.382, C9 1.388, H19 1.079
C9: C8 1.388, N10 1.468, C13 1.384
N10: C9 1.468, O11 1.221, O12 1.223
O11: N10 1.221
O12: N10 1.223
C13: C9 1.384, C14 1.388, H20 1.079
C14: C6 1.396, C13 1.388, H21 1.082

Double bonds: O1=C2, C3=C4, C4=C5, N10=O11
Aromatic bonds: C6:C7, C6:C14, C7:C8, C8:C9, C9:C13, C13:C14

SMILES: O=CC=C=Cc1ccc([N+](=O)[O-])cc1


20
C6H10O3S
C 0.515 2.519 -2.349
C -0.543 1.572 -1.880
O -1.688 1.548 -2.228
O -0.015 0.694 -0.972
C -0.862 -0.274 -0.473
C -0.387 -1.187 0.369
C -1.217 -2.265 0.985
S 1.364 -1.211 0.772
C 1.262 0.015 2.089
O 1.620 -2.516 1.424
H 0.062 3.293 -2.958
H 1.248 1.967 -2.934
H 1.030 2.953 -1.496
H -1.889 -0.209 -0.799
H -0.812 -3.244 0.738
H -2.243 -2.196 0.628
H -1.213 -2.186 2.072
H 2.259 0.096 2.516
H 0.555 -0.333 2.839
H 0.950 0.963 1.656

Bonds of each atom but hydrogen, with their lengths:
C1: C2 1.495, H11 1.084, H12 1.088, H13 1.087
C2: C1 1.495, O3 1.197, O4 1.369
O3: C2 1.197
O4: C2 1.369, C5 1.380
C5: O4 1.380, C6 1.330, H14 1.079
C6: C5 1.330, C7 1.493, S8 1.797
C7: C6 1.493, H15 1.088, H16 1.089, H17 1.090
S8: C6 1.797, C9 1.802, O10 1.481
C9: S8 1.802, H18 1.088, H19 1.088, H20 1.088
O10: S8 1.481

Double bonds: C2=O3, C5=C6, S8=O10

SMILES: CC(=O)O/C=C(/C)[S@@](C)=O


18
C7H6ClFN2O
O 2.314 0.718 1.433
C 1.450 1.506 1.124
N 1.593 2.847 1.582
F 0.830 3.747 0.798
N 0.296 1.269 0.464
C -0.163 0.033 -0.028
C 0.529 -1.164 0.145
C -0.002 -2.341 -0.372
C -1.209 -2.323 -1.052
Cl -1.858 -3.796 -1.688
C -1.905 -1.135 -1.228
C -1.377 0.039 -0.715
H 2.554 3.139 1.436
H -0.278 2.073 0.278
H 1.466 -1.175 0.675
H 0.528 -3.273 -0.244
H -2.846 -1.130 -1.758
H -1.916 0.968 -0.848

Bonds of each atom but hydrogen, with their lengths:
O1: C2 1.210
C2: O1 1.210, N3 1.424, N5 1.350
N3: C2 1.424, F4 1.417, H13 1.015
F4: N3 1.417
N5: C2 1.350, C6 1.407, H14 1.005
C6: N5 1.407, C7 1.393, C12 1.395
C7: C6 1.393, C8 1.391, H15 1.077
C8: C7 1.391, C9 1.385, H16 1.080
C9: C8 1.385, Cl10 1.731, C11 1.388
Cl10: C9 1.731
C11: C9 1.388, C12 1.386, H17 1.080
C12: C6 1.395, C11 1.386, H18 1.082

Double bond: O1=C2
Aromatic bonds: C6:C7, C6:C12, C7:C8, C8:C9, C9:C11, C11:C12

SMILES: O=C(NF)Nc1ccc(Cl)cc1


27
C8H17ClO
C -1.998 -1.216 0.502
C -1.341 0.075 0.985
C -1.994 1.271 0.296
C -1.546 0.203 2.493
C 0.173 0.048 0.726
C 0.596 -0.081 -0.731
C 2.096 0.003 -0.930
Cl 2.916 -1.397 -0.136
C 2.488 -0.003 -2.394
O 3.873 0.152 -2.596
H -3.056 -1.223 0.769
H -1.933 -1.322 -0.580
H -1.529 -2.088 0.959
H -1.940 1.194 -0.791
H -3.049 1.334 0.568
H -1.515 2.204 0.596
H -1.087 1.117 2.872
H -2.610 0.231 2.738
H -1.101 -0.642 3.019
H 0.605 -0.779 1.293
H 0.607 0.967 1.136
H 0.239 -1.020 -1.159
H 0.160 0.730 -1.320
H 2.513 0.882 -0.443
H 2.113 -0.920 -2.860
H 2.009 0.848 -2.878
H 4.310 -0.570 -2.135

Bonds of each atom but hydrogen, with their lengths:
C1: C2 1.527, H11 1.091, H12 1.089, H13 1.091
C2: C1 1.527, C3 1.527, C4 1.527, C5 1.536
C3: C2 1.527, H14 1.091, H15 1.091, H16 1.091
C4: C2 1.527, H17 1.091, H18 1.092, H19 1.090
C5: C2 1.536, C6 1.523, H20 1.092, H21 1.096
C6: C5 1.523, C7 1.515, H22 1.092, H23 1.093
C7: C6 1.515, Cl8 1.806, C9 1.516, H24 1.088
Cl8: C7 1.806
C9: C7 1.516, O10 1.408, H25 1.095, H26 1.090
O10: C9 1.408, H27 0.962

SMILES: CC(C)(C)CC[C@@H](Cl)CO


27
C15H12
C 0.671 0.785 -2.156
C 1.022 0.608 -0.918
C 1.883 0.057 0.101
C 1.554 0.221 1.448
C 2.376 -0.305 2.437
C 3.530 -0.997 2.088
C 3.861 -1.168 0.745
C 3.043 -0.645 -0.244
C -0.265 1.358 -1.121
C -1.577 0.713 -0.827
C -2.676 1.500 -0.484
C -3.909 0.920 -0.203
C -4.059 -0.460 -0.258
C -2.967 -1.255 -0.596
C -1.738 -0.673 -0.877
H 0.819 0.620 -3.206
H 0.651 0.758 1.706
H 2.116 -0.175 3.478
H 4.169 -1.406 2.858
H 4.757 -1.708 0.474
H 3.294 -0.770 -1.289
H -0.266 2.435 -0.968
H -2.562 2.576 -0.440
H -4.750 1.547 0.060
H -5.014 -0.913 -0.038
H -3.073 -2.330 -0.637
H -0.892 -1.297 -1.135

Bonds of each atom but hydrogen, with their lengths:
C1: C2 1.299, C9 1.509, H16 1.073
C2: C1 1.299, C3 1.443, C9 1.503
C3: C2 1.443, C4 1.396, C8 1.399
C4: C3 1.396, C5 1.389, H17 1.082
C5: C4 1.389, C6 1.390, H18 1.081
C6: C5 1.390, C7 1.394, H19 1.081
C7: C6 1.394, C8 1.386, H20 1.081
C8: C3 1.399, C7 1.386, H21 1.082
C9: C1 1.509, C2 1.503, C10 1.491, H22 1.088
C10: C9 1.491, C11 1.395, C15 1.396
C11: C10 1.395, C12 1.391, H23 1.083
C12: C11 1.391, C13 1.389, H24 1.081
C13: C12 1.389, C14 1.392, H25 1.080
C14: C13 1.392, C15 1.389, H26 1.081
C15: C10 1.396, C14 1.389, H27 1.082

Double bond: C1=C2
Aromatic bonds: C3:C4, C3:C8, C4:C5, C5:C6, C6:C7, C7:C8, C10:C11, C10:C15, C11:C12, C12:C13, C13:C14, C14:C15

SMILES: C1=C(c2ccccc2)[C@@H]1c1ccccc1


14
C3H8OSSi
C -0.664 -0.015 2.456
C -0.881 -0.514 1.062
S -2.042 -1.564 0.611
O 0.024 0.031 0.244
C -0.016 -0.322 -1.151
Si 1.307 0.696 -2.022
H -1.427 -0.400 3.119
H -0.680 1.075 2.455
H 0.321 -0.329 2.801
H 0.146 -1.396 -1.257
H -1.014 -0.116 -1.545
H 0.998 2.130 -1.888
H 1.298 0.314 -3.447
H 2.628 0.412 -1.436

Bonds of each atom but hydrogen, with their lengths:
C1: C2 1.496, H7 1.082, H8 1.090, H9 1.090
C2: C1 1.496, S3 1.629, O4 1.336
S3: C2 1.629
O4: C2 1.336, C5 1.440
C5: O4 1.440, Si6 1.883, H10 1.091, H11 1.093
Si6: C5 1.883, H12 1.473, H13 1.475, H14 1.473

Double bond: C2=S3

SMILES: CC(=S)OC[SiH3]